## Effects of one substituent (calculated, gas phase, 298.15 K, machine-learned potential, ±0.6 kcal/mol)

### Bond dissociation enthalpy

substituent: molecule, product, bond dissociation enthalpy (kcal/mol)
- H: Cc1cccc(N[N+](=O)[O-])c1, Cc1c[c]cc(N[N+](=O)[O-])c1 + [H], 113.1
- dimethylamino: CN(C)Cc1cccc(N[N+](=O)[O-])c1, CN(C)Cc1c[c]cc(N[N+](=O)[O-])c1 + [H], 113.1
- methoxy: COCc1cccc(N[N+](=O)[O-])c1, COCc1c[c]cc(N[N+](=O)[O-])c1 + [H], 113.1
- methylthio: CSCc1cccc(N[N+](=O)[O-])c1, CSCc1c[c]cc(N[N+](=O)[O-])c1 + [H], 113.2
- mercapto: O=[N+]([O-])Nc1cccc(CS)c1, O=[N+]([O-])Nc1c[c]cc(CS)c1 + [H], 113.2

substituent: molecule, product, bond dissociation enthalpy (kcal/mol)
- carbamoyl: NC(=O)c1cccc(C=O)c1, NC(=O)c1[c]ccc(C=O)c1 + [H], 111.4
- tert-butyl: CC(C)(C)c1cccc(C=O)c1, CC(C)(C)c1[c]ccc(C=O)c1 + [H], 111.5
- H: O=Cc1ccccc1, O=Cc1cc[c]cc1 + [H], 112.8
- fluoro: O=Cc1cccc(F)c1, O=Cc1cc[c]c(F)c1 + [H], 115.4
- nitro: O=Cc1cccc([N+](=O)[O-])c1, O=Cc1cc[c]c([N+](=O)[O-])c1 + [H], 115.8

### Loss of water

substituent: molecule, product, reaction enthalpy (kcal/mol)
- dimethylphosphino: CN(C)C(O)(O)CP(C)C, CN(C)C(O)=CP(C)C + O, 10.5
- oxiranyl: CN(C)C(O)(O)CC1CO1, CN(C)C(O)=CC1CO1 + O, 12.6
- 2-oxopropyl: CC(=O)CCC(O)(O)N(C)C, CC(=O)CC=C(O)N(C)C + O, 13.7
- chloro: CN(C)C(O)(O)CCl, CN(C)C(O)=CCl + O, 14.4
- hydroxy: CN(C)C(O)(O)CO, CN(C)C(O)=CO + O, 17.2